**Conformers, computed (isolated molecules, atoms numbered as in the SMILES, hydrogens last, ±0.1 kcal/mol)**

C[C@@H](Oc1nnc2c(n1)CC[C@H](SCP(C)C)C2)C(C)(C)C:

conformer: shape | energy above the lowest (kcal/mol)
- 1: C1-C2-O3-C4 -81°; C2-O3-C4-N5 0°; C11-C12-S13-C14 53°; C12-S13-C14-P15 61°; S13-C14-P15-C16 175° | 0.00
- 2: C1-C2-O3-C4 -113°; C2-O3-C4-N5 -172°; C11-C12-S13-C14 55°; C12-S13-C14-P15 62°; S13-C14-P15-C16 74° | 1.76
- 3: C1-C2-O3-C4 -83°; C2-O3-C4-N5 -180°; C11-C12-S13-C14 75°; C12-S13-C14-P15 179°; S13-C14-P15-C16 53° | 2.03
- 4: C1-C2-O3-C4 -130°; C2-O3-C4-N5 -174°; C11-C12-S13-C14 173°; C12-S13-C14-P15 171°; S13-C14-P15-C16 -56° | 2.34
- 5: C1-C2-O3-C4 -129°; C2-O3-C4-N5 2°; C11-C12-S13-C14 -61°; C12-S13-C14-P15 176°; S13-C14-P15-C16 49° | 2.68

CC(=O)c1cccc(S(=O)(=O)NCC2CC2)c1:

- 1: C1-C2-C4-C5 -178°; C7-C8-S9-O10 28°; C8-S9-N12-C13 -61°; S9-N12-C13-C14 -176°; N12-C13-C14-C15 -151° | 0.00
- 2: C1-C2-C4-C5 -6°; C7-C8-S9-O10 143°; C8-S9-N12-C13 60°; S9-N12-C13-C14 178°; N12-C13-C14-C15 81° | 0.69
- 3: C1-C2-C4-C5 179°; C7-C8-S9-O10 -11°; C8-S9-N12-C13 -84°; S9-N12-C13-C14 -179°; N12-C13-C14-C15 152° | 0.81
- 4: C1-C2-C4-C5 -178°; C7-C8-S9-O10 140°; C8-S9-N12-C13 88°; S9-N12-C13-C14 85°; N12-C13-C14-C15 150° | 0.88
- 5: C1-C2-C4-C5 178°; C7-C8-S9-O10 -27°; C8-S9-N12-C13 62°; S9-N12-C13-C14 171°; N12-C13-C14-C15 -149° | 0.93

Oc1cnc2c(n1)[C@@H](C(F)F)[C@@H](C[C@@H]1CCNC1)NCC2:

- 1: H22-O1-C2-C3 179°; C6-C8-C9-F10 -49°; C8-C12-C13-C14 -155°; C12-C13-C14-C15 -73° | 0.00
- 2: H22-O1-C2-C3 -178°; C6-C8-C9-F10 -65°; C8-C12-C13-C14 -165°; C12-C13-C14-C15 -78° | 0.08
- 3: H22-O1-C2-C3 179°; C6-C8-C9-F10 -52°; C8-C12-C13-C14 -143°; C12-C13-C14-C15 69° | 0.65
- 4: H22-O1-C2-C3 -180°; C6-C8-C9-F10 76°; C8-C12-C13-C14 -52°; C12-C13-C14-C15 -59° | 0.93
- 5: H22-O1-C2-C3 179°; C6-C8-C9-F10 69°; C8-C12-C13-C14 -161°; C12-C13-C14-C15 -78° | 1.90

Oc1cnc2c(n1)[C@@H](C(F)F)[C@@H](C[C@H]1CCNC1)NCC2:

- 1: H22-O1-C2-C3 -179°; C6-C8-C9-F10 179°; C8-C12-C13-C14 -63°; C12-C13-C14-C15 -177° | 0.00
- 2: H22-O1-C2-C3 -178°; C6-C8-C9-F10 179°; C8-C12-C13-C14 -162°; C12-C13-C14-C15 172° | 0.02
- 3: H22-O1-C2-C3 179°; C6-C8-C9-F10 -159°; C8-C12-C13-C14 176°; C12-C13-C14-C15 -88°; hydrogen bond N19-H···N17 2.12 Å | 0.08
- 4: H22-O1-C2-C3 179°; C6-C8-C9-F10 81°; C8-C12-C13-C14 -160°; C12-C13-C14-C15 173° | 0.84
- 5: H22-O1-C2-C3 179°; C6-C8-C9-F10 -94°; C8-C12-C13-C14 -173°; C12-C13-C14-C15 58° | 1.41

Oc1cnc2c(n1)[C@@H](C(F)F)[C@H](C[C@H]1CCNC1)NCC2:

- 1: H22-O1-C2-C3 -179°; C6-C8-C9-F10 -69°; C8-C12-C13-C14 159°; C12-C13-C14-C15 -59°; hydrogen bond N19-H···N17 2.20 Å | 0.00
- 2: H22-O1-C2-C3 179°; C6-C8-C9-F10 -178°; C8-C12-C13-C14 172°; C12-C13-C14-C15 -179° | 0.44
- 3: H22-O1-C2-C3 -179°; C6-C8-C9-F10 68°; C8-C12-C13-C14 167°; C12-C13-C14-C15 76° | 1.05
- 4: H22-O1-C2-C3 179°; C6-C8-C9-F10 81°; C8-C12-C13-C14 174°; C12-C13-C14-C15 -176° | 1.50
- 5: H22-O1-C2-C3 180°; C6-C8-C9-F10 -59°; C8-C12-C13-C14 59°; C12-C13-C14-C15 67° | 2.14

CN(C)NC(=O)NOC(F)(F)F:

- 1: C1-N2-N4-C5 91°; N2-N4-C5-O6 -168°; N4-C5-N7-O8 155°; C5-N7-O8-C9 117°; N7-O8-C9-F10 -58° | 0.00
- 2: C1-N2-N4-C5 133°; N2-N4-C5-O6 161°; N4-C5-N7-O8 159°; C5-N7-O8-C9 117°; N7-O8-C9-F10 -179° | 0.42
- 3: C1-N2-N4-C5 96°; N2-N4-C5-O6 -158°; N4-C5-N7-O8 -165°; C5-N7-O8-C9 87°; N7-O8-C9-F10 -59° | 2.60
- 4: C1-N2-N4-C5 -99°; N2-N4-C5-O6 155°; N4-C5-N7-O8 -40°; C5-N7-O8-C9 143°; N7-O8-C9-F10 -58° | 2.98
- 5: C1-N2-N4-C5 72°; N2-N4-C5-O6 -10°; N4-C5-N7-O8 166°; C5-N7-O8-C9 115°; N7-O8-C9-F10 -178° | 4.07